## Proton affinities, computed (gas phase, 298.15 K, ±0.02 eV)

### CC(C)C(NC(=O)c1ccccc1)C(F)(F)F

ion formed                          atom  proton affinity (eV)
CC(C)C(NC(=[OH+])c1ccccc1)C(F)(F)F  O     9.257

### CCCOc1ncon1

ion formed       atom  proton affinity (eV)
CCCOc1nco[nH+]1  N     8.799
CCCOc1noc[nH+]1  N     8.785
CCC[OH+]c1ncon1  O     7.565

### O=C(NCC1CC1)NC[N+](=O)[O-]

ion formed                      atom  proton affinity (eV)
O=[N+]([O-])CNC(=[OH+])NCC1CC1  O     9.153

### C#Cc1cc[nH]n1

ion formed         atom  proton affinity (eV)
C#Cc1cc[nH][nH+]1  N     9.226

### NCNC(=O)NCBr

ion formed         atom  proton affinity (eV)
[NH3+]CNC(=O)NCBr  N     9.625
NCNC(=[OH+])NCBr   O     9.502

### NC(=O)c1cn[nH]c1C(=O)O

ion formed                  atom  proton affinity (eV)
NC(=[OH+])c1cn[nH]c1C(=O)O  O     9.277
NC(=O)c1c[nH+][nH]c1C(=O)O  N     8.699

### CS(=O)(=O)c1cscc1C1CC1

ion formed                  atom  proton affinity (eV)
CS(=O)(=[OH+])c1cscc1C1CC1  O     8.602

### C#CCCC(=O)Br

ion formed        atom  proton affinity (eV)
C#CCCC(=[OH+])Br  O     8.010

### COC(=O)CC(O)CS

ion formed           atom  proton affinity (eV)
COC(=[OH+])CC(O)CS   O     9.084
COC(=O)CC(O)C[SH2+]  S     8.499

### CC(C)CC(N)CN

ion formed         atom  proton affinity (eV)
CC(C)CC([NH3+])CN  N     10.053
CC(C)CC(N)C[NH3+]  N     9.977